Enthalpies of isomers of C9H15ClO2, calculated (gas phase, 298.15 K, ±0.9 kJ/mol):

isomer,relative enthalpy (kJ/mol)
CC[C@H]1C[C@@H](C(=O)O)CC[C@@H]1Cl,1.4
CC[C@H]1C[C@H](C(=O)O)CC[C@@H]1Cl,3.2
CC[C@H]1C[C@@H](C(=O)O)CC[C@H]1Cl,0.0
CC[C@H]1C[C@H](C(=O)O)CC[C@H]1Cl,8.8